**Calculated reaction energies (gas phase, 298.15 K, ±4 kJ/mol)**

reaction	reaction enthalpy (kJ/mol)	Gibbs energy of reaction (kJ/mol)
NC(NC(=O)c1cc(C=O)cnn1)c1nnon1 + nitric acid, O[N+](=O)[O-] = NC(NC(=O)c1cc(C=O)c([N+](=O)[O-])nn1)c1nnon1 + water, O	-78.4	-71.6
NC(NC(=O)c1cc(C=O)cnn1)c1nnon1 + chlorine, ClCl = NC(NC(=O)c1nncc(C=O)c1Cl)c1nnon1 + hydrogen chloride, Cl	-83.4	-79.7